Enthalpies of isomers, calculated (isolated molecules, 298.15 K)

C11H10FN5OS2 (±1.3 kJ/mol):

isomer	enthalpy above the lowest of these (kJ/mol)
NN/C(=N\O/C=N/c1ccccc1)c1c(F)nsc1S	0
NN/C(=N\O/C=N\c1ccccc1)c1c(F)nsc1S	8
NN/C(=N/O/C=N\c1ccccc1)c1c(F)nsc1S	9
NN/C(=N/O/C=N/c1ccccc1)c1c(F)nsc1S	10

C9H10O2S2 (±2 kJ/mol):

isomer	enthalpy above the lowest of these (kJ/mol)
CS/C(O)=C/C(=O)Cc1cccs1	0
CS/C=C/C(=O)OCc1cccs1	29
CS(=O)(=O)/C=C/C=C/c1cccs1	103
C[S@](=O)/C=C/C(=O)Cc1cccs1	132
C[S@](=O)[C@H](C=O)/C=C/c1cccs1	140

C11H15BrFN3O (±1.1 kJ/mol):

isomer	enthalpy above the lowest of these (kJ/mol)
F[C@H]1CNCC[C@H]1OC[C@@H]1Cc2[nH]c(Br)nc21	0
F[C@H]1CNCC[C@@H]1OC[C@@H]1Cc2[nH]c(Br)nc21	4
F[C@H]1CNCC[C@@H]1OC[C@H]1Cc2[nH]c(Br)nc21	7
F[C@H]1CNCC[C@H]1OC[C@H]1Cc2[nH]c(Br)nc21	8